Electron affinities of radicals, computed (gas phase, 298.15 K, ±0.02 eV):

radical,anion,electron affinity (eV)
FC(F)C1CCC2[N]CCCC21,FC(F)C1CCC2[N-]CCCC21,1.186
[CH2]C(=O)N(C)Cc1ccco1,[CH2-]C(=O)N(C)Cc1ccco1,1.764
CCC=CC(=O)[CH]S,CCC=CC(=O)[CH-]S,1.844
[CH2]S(=O)(=O)c1nccc(N(C)C)n1,[CH2-]S(=O)(=O)c1nccc(N(C)C)n1,2.221
CCC=CC(=O)C[S],CCC=CC(=O)C[S-],2.503
C=CC1CCN(C([NH])=O)CC1,C=CC1CCN(C([NH-])=O)CC1,2.664
[C]#CCCC(C)C(F)(F)F,[C-]#CCCC(C)C(F)(F)F,3.212
[C]#CC=C=CCF,[C-]#CC=C=CCF,3.307